Calculated positions (Å), a relaxed molecule. Atoms in the order of the SMILES, hydrogens last

**CCC(C)(C)S**

Bonds of each atom but hydrogen, with their lengths:
C1: C2 1.521, H7 1.089, H8 1.089, H9 1.088
C2: C1 1.521, C3 1.533, H10 1.094, H11 1.092
C3: C2 1.533, C4 1.523, C5 1.526, S6 1.835
C4: C3 1.523, H12 1.088, H13 1.093, H14 1.090
C5: C3 1.526, H15 1.090, H16 1.091, H17 1.089
S6: C3 1.835, H18 1.338

{"atoms": ["C", "C", "C", "C", "C", "S", "H", "H", "H", "H", "H", "H", "H", "H", "H", "H", "H", "H"],
 "positions": [[1.516, -1.018, 0.943], [0.771, -0.703, -0.345], [-0.521, 0.108, -0.196], [-0.27, 1.458, 0.462], [-1.136, 0.314, -1.577], [-1.792, -0.823, 0.744], [2.413, -1.596, 0.725], [1.827, -0.112, 1.461], [0.902, -1.608, 1.621], [1.428, -0.134, -1.01], [0.528, -1.634, -0.861], [-1.188, 2.042, 0.491], [0.479, 2.013, -0.108], [0.092, 1.35, 1.484], [-1.345, -0.641, -2.06], [-0.438, 0.868, -2.206], [-2.065, 0.879, -1.51], [-1.199, -0.763, 1.942]]}